Computed heats of reaction (isolated molecules, 298.15 K, machine-learned potential, ±0.03 eV)

reaction,type,heat of reaction (eV)
O=S(=O)(O)OCCCCc1ccc(Cl)cc1 + hydrogen chloride (Cl) → O=S(=O)(O)OCCCCc1ccccc1 + chlorine (ClCl),reverse of the chlorination of the aromatic ring,1.148
O=S(=O)(O)OCC(Cl)CCc1ccccc1 + hydrogen chloride (Cl) → O=S(=O)(O)OCCCCc1ccccc1 + chlorine (ClCl),reverse of the chlorination of a saturated carbon,1.190
O=[N+]([O-])c1cccc(CCCCOS(=O)(=O)O)c1 + water (O) → O=S(=O)(O)OCCCCc1ccccc1 + nitric acid (O[N+](=O)[O-]),reverse of the nitration of the aromatic ring with nitric acid,1.349
O=S(=O)(O)OCCCCc1cccc(Cl)c1 + hydrogen chloride (Cl) → O=S(=O)(O)OCCCCc1ccccc1 + chlorine (ClCl),reverse of the chlorination of the aromatic ring,1.148
O=[N+]([O-])c1ccccc1CCCCOS(=O)(=O)O + water (O) → O=S(=O)(O)OCCCCc1ccccc1 + nitric acid (O[N+](=O)[O-]),reverse of the nitration of the aromatic ring with nitric acid,1.078
O=S(=O)(O)OCCC(Cl)Cc1ccccc1 + hydrogen chloride (Cl) → O=S(=O)(O)OCCCCc1ccccc1 + chlorine (ClCl),reverse of the chlorination of a saturated carbon,1.292
CCCCOS(=O)(=O)O + toluene (Cc1ccccc1) → O=S(=O)(O)OCCCCc1ccccc1 + methane (C),reverse of the exchange of groups with methane,-0.261
CCCOS(=O)(=O)O + ethylbenzene (CCc1ccccc1) → O=S(=O)(O)OCCCCc1ccccc1 + methane (C),reverse of the exchange of groups with methane,-0.263
FC1CCCC(Cl)(c2ccccc2)N1 + hydrogen chloride (Cl) → FC1CCCC(c2ccccc2)N1 + chlorine (ClCl),reverse of the chlorination of a saturated carbon,1.354
FC1NC(c2ccccc2)CCC1Cl + hydrogen chloride (Cl) → FC1CCCC(c2ccccc2)N1 + chlorine (ClCl),reverse of the chlorination of a saturated carbon,1.284
FC1CCCC(c2ccc(Cl)cc2)N1 + hydrogen chloride (Cl) → FC1CCCC(c2ccccc2)N1 + chlorine (ClCl),reverse of the chlorination of the aromatic ring,1.281
O=[N+]([O-])c1cccc(C2CCCC(F)N2)c1 + water (O) → FC1CCCC(c2ccccc2)N1 + nitric acid (O[N+](=O)[O-]),reverse of the nitration of the aromatic ring with nitric acid,1.077
NC(=O)CCC(=O)Cl + 2 water (O) → O=C(Cl)CCC(=O)[N+](=O)[O-] + 3 hydrogen ([H][H]),reverse of the reduction of the nitro group with hydrogen,5.550
O=C(Cl)C(Cl)CC(=O)[N+](=O)[O-] + hydrogen chloride (Cl) → O=C(Cl)CCC(=O)[N+](=O)[O-] + chlorine (ClCl),reverse of the chlorination of a saturated carbon,0.993
O=C(Cl)CC(Cl)C(=O)[N+](=O)[O-] + hydrogen chloride (Cl) → O=C(Cl)CCC(=O)[N+](=O)[O-] + chlorine (ClCl),reverse of the chlorination of a saturated carbon,0.989
O=C(O)CCC(=O)Cl + O=[NH+][O-] → O=C(Cl)CCC(=O)[N+](=O)[O-] + water (O),reverse of the hydrolysis of the C(=O)-N bond,0.480
O=C(O)CCC(=O)[N+](=O)[O-] + hydrogen chloride (Cl) → O=C(Cl)CCC(=O)[N+](=O)[O-] + water (O),reverse of the hydrolysis of the acyl chloride,0.459
CCCC(=O)Cl + O=C[N+](=O)[O-] → O=C(Cl)CCC(=O)[N+](=O)[O-] + methane (C),reverse of the exchange of groups with methane,-0.435
CCCC(=O)[N+](=O)[O-] + O=CCl → O=C(Cl)CCC(=O)[N+](=O)[O-] + methane (C),reverse of the exchange of groups with methane,-0.411